Calculated proton affinities (isolated molecules, 298.15 K, machine-learned potential, ±2 kJ/mol)

C=CCC(=O)N(C)CS(C)=O

ion formed	atom	proton affinity (kJ/mol)
C=CCC(=O)N(C)CS(C)=[OH+]	O	929
C=CCC(=[OH+])N(C)CS(C)=O	O	917

CCc1csc(CO)n1

ion formed	atom	proton affinity (kJ/mol)
CCc1csc(CO)[nH+]1	N	942

COC(=O)CC=COC(C)=O

ion formed	atom	proton affinity (kJ/mol)
COC(=[OH+])CC=COC(C)=O	O	877
COC(=O)CC=COC(C)=[OH+]	O	874